Isomers, computed (gas phase, 298.15 K):

C4H8BClO2 (±0.008 eV)

isomer	ΔH relative to the lowest isomer listed (eV)
OB(O)[C@H]1CC[C@H]1Cl	0.000
OB(O)[C@H]1CC[C@@H]1Cl	0.015

C7H13FO (±0.018 eV)

isomer	ΔH relative to the lowest isomer listed (eV)
OC[C@H]1CCCC[C@@H]1F	0.000
CO[C@H]1CCC[C@H](F)C1	0.383